# Conformers, calculated (gas phase, atoms numbered as in the SMILES, hydrogens last, ±0.4 kJ/mol)

## C=COC/C=C/Cc1ccccc1

conformer: shape | energy above the lowest (kJ/mol)
1: C1-C2-O3-C4 -1°; C2-O3-C4-C5 -180°; O3-C4-C5-C6 1°; C5-C6-C7-C8 0°; C6-C7-C8-C9 90° | 0.00
2: C1-C2-O3-C4 1°; C2-O3-C4-C5 179°; O3-C4-C5-C6 121°; C5-C6-C7-C8 -1°; C6-C7-C8-C9 87° | 0.07
3: C1-C2-O3-C4 1°; C2-O3-C4-C5 178°; O3-C4-C5-C6 125°; C5-C6-C7-C8 122°; C6-C7-C8-C9 -72° | 0.43
4: C1-C2-O3-C4 -1°; C2-O3-C4-C5 -179°; O3-C4-C5-C6 -123°; C5-C6-C7-C8 119°; C6-C7-C8-C9 -79° | 0.76
5: C1-C2-O3-C4 0°; C2-O3-C4-C5 77°; O3-C4-C5-C6 -132°; C5-C6-C7-C8 121°; C6-C7-C8-C9 101° | 4.02

## C=COC/C=C\Cc1ccccc1

1: C1-C2-O3-C4 1°; C2-O3-C4-C5 179°; O3-C4-C5-C6 104°; C5-C6-C7-C8 -108°; C6-C7-C8-C9 57° | 0.00
2: C1-C2-O3-C4 1°; C2-O3-C4-C5 178°; O3-C4-C5-C6 112°; C5-C6-C7-C8 -106°; C6-C7-C8-C9 55° | 0.06
3: C1-C2-O3-C4 -1°; C2-O3-C4-C5 -178°; O3-C4-C5-C6 -122°; C5-C6-C7-C8 115°; C6-C7-C8-C9 125° | 0.46
4: C1-C2-O3-C4 -2°; C2-O3-C4-C5 -78°; O3-C4-C5-C6 138°; C5-C6-C7-C8 -133°; C6-C7-C8-C9 -140° | 1.77
5: C1-C2-O3-C4 0°; C2-O3-C4-C5 -176°; O3-C4-C5-C6 -121°; C5-C6-C7-C8 -116°; C6-C7-C8-C9 -94° | 2.56

## C=COC/C=C\Cl

1: C1-C2-O3-C4 -1°; C2-O3-C4-C5 -180°; O3-C4-C5-C6 172° | 0.00
2: C1-C2-O3-C4 1°; C2-O3-C4-C5 76°; O3-C4-C5-C6 -137° | 0.38
3: C1-C2-O3-C4 172°; C2-O3-C4-C5 -72°; O3-C4-C5-C6 121° | 7.52
4: C1-C2-O3-C4 177°; C2-O3-C4-C5 178°; O3-C4-C5-C6 155° | 10.38

## C=COC/C=C/F

1: C1-C2-O3-C4 1°; C2-O3-C4-C5 178°; O3-C4-C5-C6 118° | 0.00
2: C1-C2-O3-C4 0°; C2-O3-C4-C5 -180°; O3-C4-C5-C6 0° | 1.33
3: C1-C2-O3-C4 2°; C2-O3-C4-C5 79°; O3-C4-C5-C6 -128° | 4.80
4: C1-C2-O3-C4 7°; C2-O3-C4-C5 -83°; O3-C4-C5-C6 -2° | 5.74
5: C1-C2-O3-C4 172°; C2-O3-C4-C5 -72°; O3-C4-C5-C6 120° | 8.02

## C=COC/C=C/N

1: C1-C2-O3-C4 -1°; C2-O3-C4-C5 -178°; O3-C4-C5-C6 -116°; C5-C6-N7-H15 -19° | 0.00
2: C1-C2-O3-C4 -1°; C2-O3-C4-C5 79°; O3-C4-C5-C6 112°; C5-C6-N7-H15 19° | 3.77
3: C1-C2-O3-C4 1°; C2-O3-C4-C5 78°; O3-C4-C5-C6 -126°; C5-C6-N7-H15 -18° | 4.31
4: C1-C2-O3-C4 0°; C2-O3-C4-C5 -179°; O3-C4-C5-C6 -4°; C5-C6-N7-H15 -19° | 5.37
5: C1-C2-O3-C4 0°; C2-O3-C4-C5 78°; O3-C4-C5-C6 -126°; C5-C6-N7-H15 19° | 5.43

## C=COC/C=C\NC(C)=O

1: C1-C2-O3-C4 0°; C2-O3-C4-C5 -180°; O3-C4-C5-C6 0°; C5-C6-N7-C8 180°; C6-N7-C8-C9 -179° | 0.00
2: C1-C2-O3-C4 -2°; C2-O3-C4-C5 74°; O3-C4-C5-C6 35°; C5-C6-N7-C8 179°; C6-N7-C8-C9 -179° | 1.27
3: C1-C2-O3-C4 -174°; C2-O3-C4-C5 70°; O3-C4-C5-C6 31°; C5-C6-N7-C8 -179°; C6-N7-C8-C9 179° | 3.68
4: C1-C2-O3-C4 169°; C2-O3-C4-C5 176°; O3-C4-C5-C6 -2°; C5-C6-N7-C8 180°; C6-N7-C8-C9 179° | 7.63
5: C1-C2-O3-C4 0°; C2-O3-C4-C5 180°; O3-C4-C5-C6 0°; C5-C6-N7-C8 180°; C6-N7-C8-C9 0° | 8.75